Electron affinities of radicals, calculated (gas phase, 298.15 K, machine-learned potential, ±0.5 kcal/mol)

| radical | anion | electron affinity (kcal/mol) |
| --- | --- | --- |
| [CH2]C(=O)NCC(=O)C=CCC#N | [CH2-]C(=O)NCC(=O)C=CCC#N | 48.7 |
| CC(=O)[N]CC(=O)C=CCC#N | CC(=O)[N-]CC(=O)C=CCC#N | 75.5 |
| CC(=O)N[CH]C(=O)C=CCC#N | CC(=O)N[CH-]C(=O)C=CCC#N | 55.1 |
| CC(=O)NCC(=O)C=C[CH]C#N | CC(=O)NCC(=O)C=C[CH-]C#N | 69.3 |